**Calculated bonds broken and formed (gas phase, 298.15 K, bond dissociation enthalpies in kJ/mol, machine-learned potential, ±2 kJ/mol)**

NCC1COOC1 + chloromethane (CCl) → methane (C) + NCC1(Cl)COOC1; broken H-C in NCC1COOC1 415.5, C-Cl in chloromethane (CCl) 349.7; formed H-C in methane (C) 438.0, C-Cl in NCC1(Cl)COOC1 357.2; ΔH 765.2 - 795.2 = -30.0 kJ/mol

O=C(O)C1COOC1 + methane (C) → COC(=O)C1COOC1 + hydrogen ([H][H]); broken O-H in O=C(O)C1COOC1 462.3, C-H in methane (C) 438.0; formed O-C in COC(=O)C1COOC1 371.9, H-H in hydrogen ([H][H]) 435.4; ΔH 900.3 - 807.3 = 93.0 kJ/mol